# Tautomeric equilibria (computed, isolated molecules, 298.15 K, machine-learned potential, ±3 kJ/mol)

{"tautomer_a": "OC(=NC1OCNC2CCCC21)C1CCC1", "tautomer_b": "O=C(NC1OCNC2CCCC21)C1CCC1", "delta_h_a_to_b_kj_per_mol": -53, "delta_g_a_to_b_kj_per_mol": -56, "b_at_equilibrium": ">99"}
{"tautomer_a": "OC(NC1OCNC2CCCC21)=C1CCC1", "tautomer_b": "O=C(NC1OCNC2CCCC21)C1CCC1", "delta_h_a_to_b_kj_per_mol": -105, "delta_g_a_to_b_kj_per_mol": -104, "b_at_equilibrium": ">99"}